Calculated conformers (gas phase, atoms numbered as in the SMILES, hydrogens last, machine-learned potential, ±0.1 kcal/mol)

Cc1ccc(C2=C[C@H]2c2ccccc2)cc1

conformer	shape	energy above the lowest (kcal/mol)
1	C4-C5-C6-C7 8°; C7-C8-C9-C10 -148°	0.00
2	C4-C5-C6-C7 7°; C7-C8-C9-C10 -146°	0.00
3	C4-C5-C6-C7 -173°; C7-C8-C9-C10 32°	0.02

CS[C@H](Cc1c(F)ncc2c(C/C=C/F)cncc12)NN

conformer	shape	energy above the lowest (kcal/mol)
1	C1-S2-C3-C4 68°; S2-C3-C4-C5 61°; C3-C4-C5-C6 -103°; C10-C11-C12-C13 -77°; C11-C12-C13-C14 -5°	0.00
2	C1-S2-C3-C4 64°; S2-C3-C4-C5 170°; C3-C4-C5-C6 97°; C10-C11-C12-C13 -76°; C11-C12-C13-C14 -5°	0.54
3	C1-S2-C3-C4 67°; S2-C3-C4-C5 171°; C3-C4-C5-C6 98°; C10-C11-C12-C13 -75°; C11-C12-C13-C14 -117°	0.88
4	C1-S2-C3-C4 77°; S2-C3-C4-C5 63°; C3-C4-C5-C6 75°; C10-C11-C12-C13 74°; C11-C12-C13-C14 -127°	1.10
5	C1-S2-C3-C4 -142°; S2-C3-C4-C5 177°; C3-C4-C5-C6 98°; C10-C11-C12-C13 -76°; C11-C12-C13-C14 -5°	1.45

CC(=O)Nc1cccc([C@H](OC2CC2)C(F)F)c1C

conformer	shape	energy above the lowest (kcal/mol)
1	C1-C2-N4-C5 -177°; C2-N4-C5-C6 -11°; C8-C9-C10-O11 27°; C9-C10-O11-C12 76°; C10-O11-C12-C13 150°	0.00
2	C1-C2-N4-C5 171°; C2-N4-C5-C6 -116°; C8-C9-C10-O11 38°; C9-C10-O11-C12 70°; C10-O11-C12-C13 149°	0.87
3	C1-C2-N4-C5 179°; C2-N4-C5-C6 -3°; C8-C9-C10-O11 30°; C9-C10-O11-C12 72°; C10-O11-C12-C13 150°	1.02
4	C1-C2-N4-C5 -176°; C2-N4-C5-C6 7°; C8-C9-C10-O11 -135°; C9-C10-O11-C12 76°; C10-O11-C12-C13 -156°	1.84
5	C1-C2-N4-C5 178°; C2-N4-C5-C6 -9°; C8-C9-C10-O11 33°; C9-C10-O11-C12 88°; C10-O11-C12-C13 -82°	2.05

OC[C@H]1CC[C@H](Cl)C1

conformer	shape	energy above the lowest (kcal/mol)
1	H9-O1-C2-C3 178°; O1-C2-C3-C4 -58°	0.00
2	H9-O1-C2-C3 71°; O1-C2-C3-C4 -60°	0.48
3	H9-O1-C2-C3 -178°; O1-C2-C3-C4 -178°	0.66
4	H9-O1-C2-C3 -77°; O1-C2-C3-C4 -61°	1.44
5	H9-O1-C2-C3 179°; O1-C2-C3-C4 60°	1.62

OC[C@H]1CC[C@@H](Cl)C1

conformer	shape	energy above the lowest (kcal/mol)
1	H9-O1-C2-C3 173°; O1-C2-C3-C4 175°	0.00
2	H9-O1-C2-C3 -66°; O1-C2-C3-C4 63°	0.35
3	H9-O1-C2-C3 -66°; O1-C2-C3-C4 179°	0.37
4	H9-O1-C2-C3 -179°; O1-C2-C3-C4 -56°	0.83
5	H9-O1-C2-C3 -180°; O1-C2-C3-C4 179°	1.09

C#C[C@H]1CC[C@H](B(O)O)[C@@H](NO)[C@H]1NN

conformer	shape	energy above the lowest (kcal/mol)
1	C5-C6-B7-O8 -94°; C6-B7-O8-H23 0°; C6-B7-O9-H24 -176°; C6-C10-N11-O12 -174°; C10-N11-O12-H27 -93°; C2 on C3 equatorial; B7 on C6 equatorial; N11 on C10 equatorial; N14 on C13 axial	0.00
2	C5-C6-B7-O8 -119°; C6-B7-O8-H23 179°; C6-B7-O9-H24 1°; C6-C10-N11-O12 -180°; C10-N11-O12-H27 -92°; C2 on C3 equatorial; B7 on C6 equatorial; N11 on C10 equatorial; N14 on C13 axial; hydrogen bond N11-H···O8 2.27 Å	0.90
3	C5-C6-B7-O8 34°; C6-B7-O8-H23 177°; C6-B7-O9-H24 -176°; C6-C10-N11-O12 -86°; C10-N11-O12-H27 128°; C2 on C3 axial; B7 on C6 axial; N11 on C10 axial; N14 on C13 equatorial	5.36
4	C5-C6-B7-O8 29°; C6-B7-O8-H23 176°; C6-B7-O9-H24 -176°; C6-C10-N11-O12 -51°; C10-N11-O12-H27 -125°; C2 on C3 axial; B7 on C6 axial; N11 on C10 axial; N14 on C13 equatorial	5.81
5	C5-C6-B7-O8 -114°; C6-B7-O8-H23 177°; C6-B7-O9-H24 -178°; C6-C10-N11-O12 -174°; C10-N11-O12-H27 53°; C2 on C3 equatorial; B7 on C6 equatorial; N11 on C10 equatorial; N14 on C13 axial; hydrogen bond N11-H···O8 2.25 Å	6.97